Proton affinities, calculated (gas phase, 298.15 K, from a machine-learned potential, ±2 kJ/mol)

COC1CCCC1C(C)=O

ion formed	atom	proton affinity (kJ/mol)
COC1CCCC1C(C)=[OH+]	O	903

O=C1CCCC1

ion formed	atom	proton affinity (kJ/mol)
[OH+]=C1CCCC1	O	825

O=C(O)CCOS(=O)(=O)c1ccccc1

ion formed	atom	proton affinity (kJ/mol)
O=S(=O)(OCCC(O)=[OH+])c1ccccc1	O	868
O=C(O)CCOS(=O)(=[OH+])c1ccccc1	O	868
O=C(O)CC[OH+]S(=O)(=O)c1ccccc1	O	820

COc1ccc(-c2cccs2)[nH]1

ion formed	atom	proton affinity (kJ/mol)
C[OH+]c1ccc(-c2cccs2)[nH]1	O	767